**Computed geometry (isolated molecules, Å, at the energy minimum)**

**O=C(O)C[C@H](Br)[C@H]1CO1, C5H7BrO3**

16
C5H7BrO3
O -1.907 1.005 1.678
C -1.299 -0.019 1.834
O -1.539 -0.870 2.849
C -0.163 -0.494 0.968
C -0.248 0.059 -0.436
Br -1.737 -0.767 -1.392
C 1.001 -0.205 -1.218
C 1.514 0.788 -2.152
O 2.097 0.634 -0.850
H -2.250 -0.478 3.371
H 0.761 -0.125 1.423
H -0.122 -1.581 0.970
H -0.470 1.122 -0.413
H 1.257 -1.249 -1.365
H 2.145 0.474 -2.972
H 0.958 1.706 -2.295

Rotational constants (GHz): 1.304, 0.844, 0.575

**CC[C@H](C)c1ccc(C(=O)Nc2ncsn2)nn1, C11H13N5OS**

31
C11H13N5OS
C 1.563 1.400 3.259
C 0.939 2.517 2.434
C 1.413 2.532 0.980
C 0.824 3.722 0.225
C 1.058 1.247 0.277
C 2.025 0.441 -0.334
C 1.610 -0.708 -0.963
C 0.242 -0.973 -0.934
C -0.284 -2.215 -1.600
O 0.457 -2.985 -2.166
N -1.641 -2.341 -1.480
C -2.436 -3.357 -1.969
N -3.776 -3.249 -1.691
C -4.370 -4.282 -2.223
S -3.283 -5.319 -3.022
N -1.983 -4.377 -2.657
N -0.642 -0.178 -0.340
N -0.240 0.933 0.265
H 1.228 1.446 4.294
H 2.651 1.472 3.256
H 1.290 0.420 2.868
H 1.182 3.484 2.877
H -0.148 2.424 2.439
H 2.504 2.613 0.975
H -0.262 3.642 0.199
H 1.093 4.654 0.722
H 1.188 3.763 -0.801
H 3.067 0.728 -0.301
H 2.276 -1.396 -1.463
H -2.110 -1.605 -0.969
H -5.433 -4.454 -2.159

Rotational constants (GHz): 1.137, 0.140, 0.134

**NC(=O)[C@H]1CCCCO[C@H]1C(=O)CNc1ccccn1, C14H19N3O3**

39
C14H19N3O3
N -0.308 -0.797 -1.818
C 0.843 -0.103 -1.959
O 1.220 0.303 -3.045
C 1.660 0.116 -0.679
C 3.076 0.613 -1.006
C 3.295 2.129 -0.966
C 2.196 2.979 -1.605
C 1.005 3.230 -0.695
O 0.212 2.085 -0.404
C 0.904 1.062 0.276
C -0.075 0.311 1.167
O 0.332 -0.527 1.937
C -1.550 0.674 1.082
N -2.390 -0.189 1.869
C -2.466 -1.530 1.563
C -3.078 -2.418 2.467
C -3.197 -3.742 2.113
C -2.714 -4.166 0.871
C -2.125 -3.223 0.057
N -1.990 -1.926 0.385
H -0.707 -1.112 -0.940
H -0.879 -0.871 -2.641
H 1.735 -0.847 -0.169
H 3.328 0.247 -1.999
H 3.771 0.152 -0.302
H 3.434 2.460 0.068
H 4.241 2.334 -1.468
H 2.606 3.964 -1.843
H 1.860 2.526 -2.537
H 0.315 3.931 -1.162
H 1.352 3.667 0.250
H 1.631 1.496 0.973
H -1.671 1.703 1.417
H -1.853 0.660 0.037
H -2.389 0.001 2.857
H -3.449 -2.053 3.415
H -3.662 -4.444 2.791
H -2.790 -5.195 0.554
H -1.722 -3.501 -0.909

Rotational constants (GHz): 0.780, 0.202, 0.182

**NC(=O)[C@H]1CCCCO[C@@H]1C(=O)CNc1ccccn1, C14H19N3O3**

39
C14H19N3O3
N 0.938 -2.521 0.179
C -0.303 -2.380 0.700
O -0.595 -2.771 1.817
C -1.310 -1.682 -0.217
C -2.741 -2.016 0.206
C -3.280 -1.273 1.432
C -3.875 0.089 1.092
C -2.856 1.096 0.605
O -2.130 0.636 -0.533
C -1.010 -0.172 -0.232
C 0.030 0.233 -1.270
O 0.663 -0.561 -1.930
C 0.221 1.733 -1.456
N 1.572 2.075 -1.826
C 2.583 1.660 -0.979
C 3.927 1.756 -1.376
C 4.901 1.359 -0.487
C 4.528 0.885 0.774
C 3.180 0.834 1.069
N 2.213 1.203 0.216
H 1.167 -2.109 -0.709
H 1.658 -2.893 0.772
H -1.149 -2.057 -1.230
H -3.403 -1.823 -0.640
H -2.770 -3.088 0.399
H -2.497 -1.180 2.186
H -4.064 -1.883 1.884
H -4.367 0.515 1.971
H -4.642 -0.034 0.323
H -2.147 1.343 1.403
H -3.347 2.016 0.289
H -0.590 0.133 0.737
H -0.459 2.068 -2.238
H -0.056 2.245 -0.538
H 1.787 1.969 -2.802
H 4.178 2.141 -2.355
H 5.944 1.417 -0.765
H 5.262 0.567 1.498
H 2.839 0.470 2.030

Rotational constants (GHz): 0.623, 0.219, 0.190

**CN[C@](OC#N)(c1nnn[nH]1)C(C)(C)OC, C8H14N6O2**

30
C8H14N6O2
C -0.321 1.650 -2.382
N -0.710 0.823 -1.238
C 0.332 0.241 -0.488
O 1.445 1.196 -0.184
C 1.080 2.334 0.297
N 0.808 3.389 0.701
C 1.019 -0.816 -1.298
N 2.218 -1.327 -1.149
N 2.317 -2.307 -2.090
N 1.232 -2.398 -2.781
N 0.403 -1.465 -2.294
C -0.206 -0.332 0.858
C -1.047 -1.579 0.602
C 0.945 -0.645 1.803
O -1.038 0.722 1.332
C -1.383 0.697 2.705
H 0.354 1.095 -3.032
H -1.216 1.893 -2.948
H 0.172 2.578 -2.090
H -1.336 1.312 -0.611
H -0.526 -1.330 -2.655
H -0.427 -2.412 0.271
H -1.528 -1.878 1.531
H -1.818 -1.380 -0.140
H 1.431 0.265 2.148
H 0.574 -1.196 2.665
H 1.688 -1.257 1.296
H -2.100 1.499 2.845
H -0.516 0.881 3.338
H -1.847 -0.250 2.989

Rotational constants (GHz): 0.834, 0.462, 0.395

**NC(=O)n1ccnc1Oc1ccccc1C(=O)O, C11H9N3O4**

27
C11H9N3O4
N -1.869 2.161 -1.087
C -2.211 1.361 -2.107
O -3.041 1.613 -2.950
N -1.524 0.108 -2.173
C -1.704 -0.765 -3.243
C -0.905 -1.829 -2.992
N -0.219 -1.664 -1.792
C -0.617 -0.514 -1.351
O -0.231 0.150 -0.244
C 0.481 -0.439 0.771
C 0.501 -1.810 0.993
C 1.218 -2.316 2.069
C 1.925 -1.473 2.918
C 1.901 -0.108 2.691
C 1.174 0.433 1.626
C 1.131 1.903 1.455
O 0.332 2.533 0.802
O 2.103 2.524 2.149
H -2.314 3.059 -1.083
H -1.094 1.992 -0.463
H -2.376 -0.510 -4.038
H -0.766 -2.713 -3.586
H -0.017 -2.467 0.316
H 1.225 -3.384 2.235
H 2.488 -1.875 3.747
H 2.440 0.563 3.340
H 1.970 3.468 1.998

Rotational constants (GHz): 0.716, 0.314, 0.228